Conformers, computed (isolated molecules, atoms numbered as in the SMILES, hydrogens last, ±0.4 kJ/mol)

**C/C(=C/C1CCCCC1)[C@@H]1CC[C@@H](S(C)(=O)=O)C1**

conformer  shape                                                                            energy above the lowest (kJ/mol)
1          C2-C3-C4-C5 126°; C1-C2-C10-C11 30°; C12-C13-S14-C15 -173°; C3 on C4 equatorial  0.0
2          C2-C3-C4-C5 122°; C1-C2-C10-C11 76°; C12-C13-S14-C15 -62°; C3 on C4 equatorial   2.6
3          C2-C3-C4-C5 122°; C1-C2-C10-C11 84°; C12-C13-S14-C15 -61°; C3 on C4 equatorial   3.0
4          C2-C3-C4-C5 111°; C1-C2-C10-C11 39°; C12-C13-S14-C15 67°; C3 on C4 equatorial    6.0
5          C2-C3-C4-C5 126°; C1-C2-C10-C11 81°; C12-C13-S14-C15 67°; C3 on C4 equatorial    8.0

**C/C(=C\C1CCCCC1)[C@@H]1CC[C@@H](S(C)(=O)=O)C1**

conformer  shape                                                                              energy above the lowest (kJ/mol)
1          C2-C3-C4-C5 -125°; C1-C2-C10-C11 179°; C12-C13-S14-C15 -172°; C3 on C4 equatorial  0.0
2          C2-C3-C4-C5 -141°; C1-C2-C10-C11 -176°; C12-C13-S14-C15 -66°; C3 on C4 equatorial  2.3
3          C2-C3-C4-C5 -120°; C1-C2-C10-C11 70°; C12-C13-S14-C15 -179°; C3 on C4 equatorial   3.8
4          C2-C3-C4-C5 -113°; C1-C2-C10-C11 -56°; C12-C13-S14-C15 66°; C3 on C4 equatorial    5.1
5          C2-C3-C4-C5 -146°; C1-C2-C10-C11 180°; C12-C13-S14-C15 -173°; C3 on C4 axial       6.4

**C/C(=C/[C@@H]1CCCN1)N(N)/C(O)=C/N**

conformer  shape                                                                                                                             energy above the lowest (kJ/mol)
1          C2-C3-C4-C5 111°; C1-C2-N9-N10 47°; C2-N9-N10-H27 -82°; C2-N9-C11-O12 -62°; N9-C11-O12-H29 -30°; hydrogen bond O12-H···N8 1.79 Å  0.0
2          C2-C3-C4-C5 -153°; C1-C2-N9-N10 141°; C2-N9-N10-H27 117°; C2-N9-C11-O12 89°; N9-C11-O12-H29 35°; hydrogen bond N10-H···N8 2.10 Å  0.9
3          C2-C3-C4-C5 -152°; C1-C2-N9-N10 139°; C2-N9-N10-H27 119°; C2-N9-C11-O12 88°; N9-C11-O12-H29 35°; hydrogen bond N10-H···N8 2.10 Å  1.0
4          C2-C3-C4-C5 -160°; C1-C2-N9-N10 87°; C2-N9-N10-H27 74°; C2-N9-C11-O12 154°; N9-C11-O12-H29 -6°; hydrogen bond N10-H···N8 2.24 Å   9.2
5          C2-C3-C4-C5 -126°; C1-C2-N9-N10 -116°; C2-N9-N10-H27 79°; C2-N9-C11-O12 174°; N9-C11-O12-H29 -21°                                 10.7

**C/C(=C\[C@@H]1CCCN1)N(N)/C(O)=C/N**

conformer  shape                                                                                                energy above the lowest (kJ/mol)
1          C2-C3-C4-C5 -119°; C1-C2-N9-N10 -168°; C2-N9-N10-H27 61°; C2-N9-C11-O12 -159°; N9-C11-O12-H29 -30°   0.0
2          C2-C3-C4-C5 -114°; C1-C2-N9-N10 -168°; C2-N9-N10-H27 -56°; C2-N9-C11-O12 -159°; N9-C11-O12-H29 -30°  0.8
3          C2-C3-C4-C5 -107°; C1-C2-N9-N10 168°; C2-N9-N10-H27 -61°; C2-N9-C11-O12 158°; N9-C11-O12-H29 31°     1.2
4          C2-C3-C4-C5 -143°; C1-C2-N9-N10 -169°; C2-N9-N10-H27 -56°; C2-N9-C11-O12 -157°; N9-C11-O12-H29 -31°  4.3
5          C2-C3-C4-C5 -130°; C1-C2-N9-N10 54°; C2-N9-N10-H27 85°; C2-N9-C11-O12 60°; N9-C11-O12-H29 -18°       15.6

**C/C(=C/[C@@H]1CCNCN1)c1cnc([C@@H](N)/C=N/O)cn1**

conformer  shape                                                                                                                         energy above the lowest (kJ/mol)
1          C2-C3-C4-C5 -139°; C1-C2-C10-C11 140°; N12-C13-C14-N15 146°; C13-C14-N15-H36 -62°; C13-C14-C16-N17 122°; C3 on C4 equatorial  0.0
2          C2-C3-C4-C5 162°; C1-C2-C10-C11 -137°; N12-C13-C14-N15 -54°; C13-C14-N15-H36 170°; C13-C14-C16-N17 124°; C3 on C4 equatorial  4.4
3          C2-C3-C4-C5 -95°; C1-C2-C10-C11 22°; N12-C13-C14-N15 150°; C13-C14-N15-H36 -63°; C13-C14-C16-N17 121°; C3 on C4 equatorial    6.5
4          C2-C3-C4-C5 -96°; C1-C2-C10-C11 23°; N12-C13-C14-N15 -72°; C13-C14-N15-H36 -56°; C13-C14-C16-N17 124°; C3 on C4 equatorial    11.6
5          C2-C3-C4-C5 -1°; C1-C2-C10-C11 99°; N12-C13-C14-N15 33°; C13-C14-N15-H36 67°; C13-C14-C16-N17 107°; C3 on C4 equatorial       22.8

**C/C(=C/[C@@H]1CCNCN1)c1cnc([C@@H](N)/C=N\O)cn1**

conformer  shape                                                                                                                                                      energy above the lowest (kJ/mol)
1          C2-C3-C4-C5 156°; C1-C2-C10-C11 -130°; N12-C13-C14-N15 26°; C13-C14-N15-H36 -35°; C13-C14-C16-N17 92°; C3 on C4 axial                                      0.0
2          C2-C3-C4-C5 -58°; C1-C2-C10-C11 127°; N12-C13-C14-N15 52°; C13-C14-N15-H36 59°; C13-C14-C16-N17 75°; C3 on C4 axial                                        4.0
3          C2-C3-C4-C5 -99°; C1-C2-C10-C11 27°; N12-C13-C14-N15 -164°; C13-C14-N15-H36 -172°; C13-C14-C16-N17 166°                                                    10.9
4          C2-C3-C4-C5 -138°; C1-C2-C10-C11 139°; N12-C13-C14-N15 170°; C13-C14-N15-H36 177°; C13-C14-C16-N17 168°; hydrogen bond N15-H···O18 2.29 Å                  12.4
5          C2-C3-C4-C5 49°; C1-C2-C10-C11 60°; N12-C13-C14-N15 -11°; C13-C14-N15-H36 45°; C13-C14-C16-N17 -59°; C3 on C4 equatorial; hydrogen bond N9-H···N20 2.24 Å  13.2